Effects of one substituent (computed, isolated molecules, 298.15 K, ±2 kJ/mol)

Bond dissociation enthalpy

| substituent | molecule | product | bond dissociation enthalpy (kJ/mol) |
| --- | --- | --- | --- |
| methyl | CCC(C)CC | [CH2]C(CC)CC + [H] | 423.4 |
| acetamido | CCC(C)CNC(C)=O | [CH2]C(CC)CNC(C)=O + [H] | 424.2 |
| methoxy | CCC(C)COC | [CH2]C(CC)COC + [H] | 424.6 |
| carboxy | CCC(C)CC(=O)O | [CH2]C(CC)CC(=O)O + [H] | 425.3 |
| mercapto | CCC(C)CS | [CH2]C(CC)CS + [H] | 425.5 |

| substituent | molecule | product | bond dissociation enthalpy (kJ/mol) |
| --- | --- | --- | --- |
| cyanomethyl | N#CCC(O)C(=O)C[N+](=O)[O-] | N#CCC([O])C(=O)C[N+](=O)[O-] + [H] | 451.8 |
| isopropenyl | C=C(C)C(O)C(=O)C[N+](=O)[O-] | C=C(C)C([O])C(=O)C[N+](=O)[O-] + [H] | 453.7 |
| ethynyl | C#CC(O)C(=O)C[N+](=O)[O-] | C#CC([O])C(=O)C[N+](=O)[O-] + [H] | 454.0 |
| 2-hydroxyethyl | O=C(C[N+](=O)[O-])C(O)CCO | [O]C(CCO)C(=O)C[N+](=O)[O-] + [H] | 457.1 |
| 4-methoxyphenyl | COc1ccc(C(O)C(=O)C[N+](=O)[O-])cc1 | COc1ccc(C([O])C(=O)C[N+](=O)[O-])cc1 + [H] | 458.1 |

Deprotonation enthalpy

| substituent | molecule | product | deprotonation enthalpy (kJ/mol) |
| --- | --- | --- | --- |
| ethynyl | C#Cc1cc(CN)[nH]n1 | C#Cc1cc(CN)[n-]n1 | 1438.4 |
| 4-aminophenyl | NCc1cc(-c2ccc(N)cc2)n[nH]1 | NCc1cc(-c2ccc(N)cc2)n[n-]1 | 1454.6 |
| benzyl | NCc1cc(Cc2ccccc2)n[nH]1 | NCc1cc(Cc2ccccc2)n[n-]1 | 1458.8 |
| methoxy | COc1cc(CN)[nH]n1 | COc1cc(CN)[n-]n1 | 1470.8 |
| isopropyl | CC(C)c1cc(CN)[nH]n1 | CC(C)c1cc(CN)[n-]n1 | 1471.7 |